Calculated vibrations (gas phase, harmonic):

CO/N=C/c1cccc(C#N)c1, C9H8N2O:

Vibrational wavenumbers, cm⁻¹: 38, 87, 104, 145, 154, 158, 202, 306, 312, 332, 386, 460, 480, 527, 574, 613, 654, 700, 765, 816, 909, 940, 945, 962, 963, 1010, 1015, 1111, 1112, 1181, 1184, 1188, 1218, 1266, 1314, 1348, 1376, 1451, 1469, 1492, 1517, 1524, 1624, 1648, 1664, 2282, 3044, 3123, 3125, 3161, 3193, 3197, 3212, 3218
Zero-point energy: 400 kJ/mol
Entropy at 298.15 K (vibrations below 60 cm^-1 counted as 60): 436.1 J/(mol K)
Rotational constants (GHz): 2.703, 0.397, 0.347

CO/N=C\c1cccc(C#N)c1, C9H8N2O:

Vibrational wavenumbers, cm⁻¹: 28, 95, 98, 135, 174, 175, 200, 282, 358, 383, 412, 461, 528, 534, 562, 642, 700, 719, 778, 810, 896, 901, 939, 946, 976, 1002, 1015, 1103, 1123, 1167, 1185, 1194, 1229, 1254, 1308, 1346, 1375, 1465, 1472, 1491, 1513, 1516, 1624, 1644, 1665, 2283, 3049, 3131, 3161, 3169, 3183, 3204, 3217, 3270
Zero-point energy: 401 kJ/mol
Entropy at 298.15 K (vibrations below 60 cm^-1 counted as 60): 432.1 J/(mol K)
Rotational constants (GHz): 1.383, 0.631, 0.435

O=C(Nc1cnnc2c1NCC2)[C@H]1CC[C@H]2CCC[C@@H]21, C15H20N4O:

Vibrational wavenumbers, cm⁻¹: 13, 26, 45, 80, 91, 123, 125, 148, 165, 204, 228, 243, 272, 284, 315, 330, 407, 459, 476, 514, 530, 536, 573, 576, 582, 608, 644, 656, 704, 737, 745, 765, 770, 800, 833, 861, 882, 899, 919, 924, 931, 945, 960, 966, 976, 995, 1013, 1022, 1044, 1061, 1066, 1080, 1089, 1105, 1129, 1143, 1160, 1185, 1195, 1201, 1232, 1240, 1248, 1255, 1262, 1268, 1270, 1288, 1301, 1308, 1316, 1318, 1319, 1325, 1330, 1354, 1366, 1380, 1404, 1415, 1443, 1456, 1469, 1485, 1490, 1492, 1502, 1513, 1520, 1532, 1552, 1604, 1681, 1734, 2978, 2999, 3027, 3027, 3036, 3045, 3050, 3059, 3067, 3070, 3094, 3103, 3105, 3119, 3119, 3127, 3136, 3156, 3514, 3626
Zero-point energy: 900 kJ/mol
Entropy at 298.15 K (vibrations below 60 cm^-1 counted as 60): 551.7 J/(mol K)
Rotational constants (GHz): 0.751, 0.167, 0.162

O=C(Nc1cnnc2c1NCC2)[C@H]1CC[C@@H]2CCC[C@@H]21, C15H20N4O:

Vibrational wavenumbers, cm⁻¹: 11, 28, 45, 74, 120, 135, 154, 176, 194, 208, 234, 252, 287, 314, 317, 369, 383, 468, 513, 519, 531, 543, 573, 574, 584, 608, 646, 684, 707, 735, 750, 795, 803, 820, 838, 873, 882, 902, 918, 920, 926, 936, 952, 960, 968, 995, 1009, 1028, 1041, 1056, 1061, 1065, 1070, 1080, 1086, 1122, 1165, 1181, 1195, 1199, 1215, 1227, 1239, 1249, 1262, 1270, 1281, 1288, 1306, 1313, 1316, 1321, 1328, 1333, 1340, 1348, 1354, 1359, 1372, 1414, 1443, 1456, 1469, 1485, 1492, 1493, 1498, 1508, 1512, 1532, 1552, 1604, 1681, 1733, 3014, 3025, 3026, 3032, 3041, 3042, 3052, 3059, 3070, 3085, 3091, 3094, 3101, 3106, 3110, 3119, 3136, 3156, 3516, 3628
Zero-point energy: 901 kJ/mol
Entropy at 298.15 K (vibrations below 60 cm^-1 counted as 60): 541.9 J/(mol K)
Rotational constants (GHz): 0.827, 0.163, 0.155

C=C[C@H](CC(C)=O)OC/C=C/C(F)(F)F, C10H13F3O2:

Vibrational wavenumbers, cm⁻¹: 21, 29, 35, 57, 70, 85, 121, 125, 168, 179, 189, 222, 274, 291, 358, 370, 401, 406, 439, 486, 517, 548, 568, 598, 630, 691, 727, 800, 823, 845, 892, 930, 949, 958, 978, 994, 1006, 1022, 1050, 1087, 1109, 1156, 1162, 1176, 1179, 1211, 1245, 1301, 1304, 1310, 1324, 1327, 1342, 1367, 1384, 1401, 1423, 1465, 1469, 1476, 1483, 1489, 1692, 1744, 1772, 3020, 3040, 3045, 3058, 3075, 3111, 3115, 3142, 3153, 3166, 3171, 3207, 3239
Zero-point energy: 573 kJ/mol
Entropy at 298.15 K (vibrations below 60 cm^-1 counted as 60): 542.6 J/(mol K)
Rotational constants (GHz): 0.739, 0.358, 0.289

CSC[C@H](F)[SiH3], C3H9FSSi:

Vibrational wavenumbers, cm⁻¹: 47, 107, 139, 186, 198, 236, 254, 332, 478, 580, 652, 672, 742, 790, 844, 926, 945, 963, 974, 984, 1042, 1052, 1196, 1264, 1318, 1340, 1365, 1440, 1475, 1491, 2255, 2262, 2287, 3027, 3044, 3053, 3101, 3144, 3159
Zero-point energy: 295 kJ/mol
Entropy at 298.15 K (vibrations below 60 cm^-1 counted as 60): 384.8 J/(mol K)
Rotational constants (GHz): 3.042, 1.552, 1.356